## Bonds broken and formed, computed (isolated molecules, 298.15 K, bond dissociation enthalpies in kcal/mol, from a machine-learned potential, ±0.5 kcal/mol)

CON1CC(CN)CC1=O + hydrogen fluoride (F) -> CON1CC(F)CC1=O + methylamine (CN); broken C-C in CON1CC(CN)CC1=O 81.7, F-H in hydrogen fluoride (F) 136.3; formed C-F in CON1CC(F)CC1=O 112.4, C-H in methylamine (CN) 92.7; ΔH 218.0 - 205.1 = 12.9 kcal/mol

COc1cccc2cc(S)[nH]c12 + hydrogen chloride (Cl) -> Sc1cc2cccc(OCCl)c2[nH]1 + hydrogen ([H][H]); broken C-H in COc1cccc2cc(S)[nH]c12 98.0, Cl-H in hydrogen chloride (Cl) 103.0; formed C-Cl in Sc1cc2cccc(OCCl)c2[nH]1 82.1, H-H in hydrogen ([H][H]) 104.1; ΔH 201.0 - 186.2 = 14.8 kcal/mol

CC(=O)C=CCC(=O)O + hydrogen peroxide (OO) -> CC(=O)C(O)=CCC(=O)O + water (O); broken C-H in CC(=O)C=CCC(=O)O 110.0, O-O in hydrogen peroxide (OO) 50.1; formed C-O in CC(=O)C(O)=CCC(=O)O 114.9, H-O in water (O) 118.6; ΔH 160.1 - 233.5 = -73.4 kcal/mol